# Geometry and vibrations, computed (isolated molecules, Å, at the energy minimum)

## C[Si](C)(C)[C@@H](S)c1ccccc1, C10H16SSi

28
C[Si](C)(C)[C@@H](S)c1ccccc1 C10H16SSi
C -1.10 2.13 -0.70
Si -0.20 0.69 -1.48
C 0.55 1.19 -3.11
C -1.36 -0.75 -1.72
C 1.20 0.11 -0.33
S 2.35 1.49 -0.07
C 0.66 -0.50 0.94
C 0.53 -1.88 1.03
C -0.02 -2.47 2.16
C -0.46 -1.68 3.22
C -0.33 -0.30 3.13
C 0.22 0.29 2.01
H -1.59 1.83 0.23
H -1.86 2.51 -1.38
H -0.42 2.95 -0.47
H -0.23 1.50 -3.82
H 1.09 0.36 -3.56
H 1.25 2.02 -2.99
H -2.18 -0.48 -2.38
H -0.84 -1.60 -2.16
H -1.79 -1.07 -0.77
H 1.74 -0.67 -0.89
H 3.24 0.84 0.68
H 0.87 -2.50 0.21
H -0.11 -3.55 2.22
H -0.89 -2.14 4.10
H -0.66 0.32 3.95
H 0.33 1.36 1.95

Vibrational wavenumbers, cm⁻¹: 22, 50, 70, 129, 140, 153, 165, 166, 179, 191, 208, 217, 225, 252, 277, 352, 411, 507, 576, 604, 627, 663, 682, 700, 705, 711, 741, 758, 782, 796, 848, 857, 860, 867, 873, 927, 949, 988, 1004, 1017, 1050, 1098, 1138, 1172, 1199, 1208, 1249, 1288, 1289, 1296, 1332, 1362, 1455, 1459, 1460, 1467, 1468, 1477, 1484, 1528, 1628, 1648, 2681, 3028, 3029, 3029, 3041, 3108, 3110, 3111, 3118, 3119, 3119, 3167, 3181, 3189, 3197, 3208
Zero-point energy: 601 kJ/mol
Entropy at 298.15 K (vibrations below 60 cm^-1 counted as 60): 510.8 J/(mol K)
Rotational constants (GHz): 1.078, 0.506, 0.439

## C[Si](C)(C)[C@@H]([SiH3])c1ccccc1, C10H18Si2

30
C[Si](C)(C)[C@@H]([SiH3])c1ccccc1 C10H18Si2
C -0.65 -1.32 2.07
Si 0.23 -1.54 0.44
C 2.05 -1.17 0.65
C -0.00 -3.29 -0.17
C -0.45 -0.36 -0.88
Si -2.29 -0.52 -1.20
C -0.04 1.07 -0.62
C 0.95 1.67 -1.40
C 1.36 2.98 -1.16
C 0.78 3.71 -0.13
C -0.22 3.13 0.65
C -0.62 1.82 0.40
H -0.26 -2.04 2.80
H -0.49 -0.32 2.48
H -1.72 -1.49 1.98
H 2.20 -0.16 1.03
H 2.51 -1.87 1.36
H 2.59 -1.26 -0.30
H -1.06 -3.57 -0.22
H 0.49 -4.00 0.51
H 0.43 -3.43 -1.16
H 0.03 -0.69 -1.81
H -3.07 -0.19 0.01
H -2.62 -1.90 -1.60
H -2.69 0.40 -2.28
H 1.42 1.11 -2.20
H 2.13 3.42 -1.77
H 1.09 4.73 0.06
H -0.68 3.69 1.44
H -1.40 1.38 1.02

Vibrational wavenumbers, cm⁻¹: 12, 44, 70, 123, 131, 136, 152, 164, 170, 180, 190, 212, 226, 242, 265, 344, 412, 485, 519, 569, 627, 638, 653, 678, 688, 702, 711, 712, 751, 762, 792, 838, 849, 856, 863, 871, 879, 930, 952, 966, 970, 987, 1002, 1017, 1051, 1063, 1096, 1170, 1178, 1203, 1240, 1288, 1289, 1296, 1325, 1364, 1456, 1459, 1461, 1468, 1470, 1478, 1484, 1528, 1625, 1647, 2240, 2243, 2248, 3005, 3025, 3026, 3027, 3106, 3107, 3109, 3113, 3114, 3118, 3168, 3175, 3186, 3193, 3207
Zero-point energy: 642 kJ/mol
Entropy at 298.15 K (vibrations below 60 cm^-1 counted as 60): 520.6 J/(mol K)
Rotational constants (GHz): 1.048, 0.497, 0.435

## C[Si](C)(C)[C@@H](c1ccccc1)C(F)F, C11H16F2Si

30
C[Si](C)(C)[C@@H](c1ccccc1)C(F)F C11H16F2Si
C -0.61 2.29 -0.90
Si -1.41 0.73 -0.26
C -1.54 0.81 1.60
C -3.10 0.52 -1.02
C -0.27 -0.71 -0.81
C 1.07 -0.62 -0.12
C 1.28 -1.13 1.16
C 2.52 -1.02 1.78
C 3.58 -0.40 1.12
C 3.38 0.12 -0.15
C 2.14 0.00 -0.77
C -0.88 -2.08 -0.70
F -1.83 -2.25 -1.66
F -1.53 -2.25 0.50
H -1.19 3.16 -0.61
H 0.40 2.40 -0.51
H -0.55 2.29 -1.99
H -2.13 1.68 1.89
H -2.03 -0.08 2.00
H -0.56 0.90 2.06
H -3.04 0.46 -2.11
H -3.74 1.36 -0.76
H -3.58 -0.40 -0.67
H -0.10 -0.55 -1.88
H 0.46 -1.61 1.69
H 2.66 -1.43 2.77
H 4.54 -0.31 1.60
H 4.20 0.60 -0.67
H 2.00 0.40 -1.77
H -0.16 -2.89 -0.79

Vibrational wavenumbers, cm⁻¹: 31, 49, 70, 80, 130, 134, 157, 169, 175, 183, 190, 213, 225, 238, 278, 292, 325, 411, 496, 545, 590, 623, 633, 660, 684, 689, 706, 713, 715, 760, 780, 799, 860, 864, 867, 875, 881, 931, 989, 993, 1006, 1018, 1053, 1083, 1110, 1146, 1174, 1178, 1207, 1222, 1288, 1290, 1290, 1297, 1336, 1370, 1401, 1404, 1456, 1460, 1462, 1469, 1470, 1480, 1487, 1532, 1628, 1651, 3026, 3030, 3031, 3038, 3087, 3107, 3110, 3112, 3114, 3125, 3126, 3170, 3182, 3192, 3200, 3209
Zero-point energy: 639 kJ/mol
Entropy at 298.15 K (vibrations below 60 cm^-1 counted as 60): 530.5 J/(mol K)
Rotational constants (GHz): 0.879, 0.452, 0.387

## C[Si](C)(C)[C@@H](c1ccccc1)C1CC1, C13H20Si

34
C[Si](C)(C)[C@@H](c1ccccc1)C1CC1 C13H20Si
C 2.82 0.83 -1.26
Si 1.67 0.02 -0.03
C 1.83 0.87 1.63
C 2.12 -1.79 0.16
C -0.11 0.16 -0.65
C -1.05 -0.62 0.24
C -1.63 -0.04 1.37
C -2.47 -0.78 2.20
C -2.75 -2.11 1.91
C -2.18 -2.70 0.78
C -1.34 -1.95 -0.04
C -0.51 1.61 -0.84
C -1.67 1.94 -1.73
C -0.27 2.28 -2.16
H 3.86 0.74 -0.94
H 2.73 0.36 -2.25
H 2.58 1.89 -1.37
H 1.60 1.94 1.55
H 1.15 0.43 2.36
H 2.84 0.78 2.01
H 3.15 -1.89 0.51
H 2.04 -2.32 -0.78
H 1.47 -2.28 0.88
H -0.12 -0.32 -1.64
H -1.44 0.99 1.61
H -2.91 -0.32 3.07
H -3.40 -2.69 2.55
H -2.39 -3.73 0.54
H -0.91 -2.42 -0.92
H -0.39 2.25 0.03
H -2.32 2.76 -1.45
H -2.16 1.11 -2.22
H 0.03 3.31 -2.17
H 0.17 1.68 -2.95

Vibrational wavenumbers, cm⁻¹: 26, 40, 61, 80, 116, 136, 156, 170, 174, 178, 189, 208, 219, 240, 257, 308, 371, 402, 410, 509, 603, 619, 628, 678, 684, 700, 706, 709, 751, 763, 776, 803, 820, 850, 855, 861, 864, 875, 884, 922, 964, 983, 986, 1000, 1018, 1048, 1051, 1072, 1094, 1121, 1143, 1170, 1176, 1199, 1204, 1229, 1230, 1280, 1285, 1286, 1293, 1331, 1360, 1417, 1457, 1460, 1461, 1469, 1470, 1473, 1478, 1484, 1514, 1530, 1627, 1649, 2998, 3025, 3025, 3026, 3105, 3105, 3107, 3113, 3114, 3115, 3137, 3142, 3147, 3164, 3177, 3187, 3194, 3206, 3223, 3236
Zero-point energy: 767 kJ/mol
Entropy at 298.15 K (vibrations below 60 cm^-1 counted as 60): 536.3 J/(mol K)
Rotational constants (GHz): 0.808, 0.481, 0.378

## C[Si](C)(C)[C@@H](c1ccccc1)S(C)(=O)=O, C11H18O2SSi

33
C[Si](C)(C)[C@@H](c1ccccc1)S(C)(=O)=O C11H18O2SSi
C 1.89 -0.53 1.91
Si 0.62 0.79 1.55
C -0.94 0.46 2.50
C 1.30 2.47 1.96
C 0.33 0.65 -0.35
C -0.06 -0.74 -0.76
C -1.32 -1.27 -0.46
C -1.64 -2.57 -0.84
C -0.71 -3.36 -1.50
C 0.54 -2.85 -1.80
C 0.86 -1.54 -1.43
S -0.76 1.91 -0.96
C -0.92 1.57 -2.69
O -0.08 3.17 -0.83
O -2.05 1.74 -0.36
H 2.15 -0.52 2.97
H 1.51 -1.52 1.67
H 2.81 -0.37 1.34
H -1.29 -0.57 2.36
H -1.74 1.14 2.20
H -0.75 0.60 3.57
H 2.20 2.69 1.37
H 0.58 3.26 1.76
H 1.58 2.51 3.02
H 1.30 0.90 -0.80
H -2.06 -0.66 0.04
H -2.62 -2.97 -0.61
H -0.96 -4.38 -1.79
H 1.28 -3.45 -2.31
H 1.84 -1.14 -1.66
H -1.56 2.35 -3.08
H 0.07 1.62 -3.15
H -1.37 0.59 -2.82

Vibrational wavenumbers, cm⁻¹: 8, 50, 58, 76, 114, 134, 155, 165, 172, 176, 192, 200, 210, 227, 227, 248, 270, 282, 308, 352, 414, 489, 501, 537, 611, 617, 634, 678, 688, 704, 711, 714, 739, 761, 778, 794, 848, 855, 863, 872, 876, 878, 942, 972, 979, 993, 1011, 1018, 1052, 1097, 1125, 1172, 1174, 1196, 1206, 1253, 1289, 1292, 1301, 1328, 1348, 1364, 1369, 1453, 1456, 1458, 1461, 1462, 1466, 1468, 1479, 1486, 1530, 1627, 1648, 3026, 3030, 3031, 3043, 3061, 3107, 3110, 3112, 3116, 3132, 3134, 3167, 3168, 3176, 3185, 3194, 3206, 3213
Zero-point energy: 705 kJ/mol
Entropy at 298.15 K (vibrations below 60 cm^-1 counted as 60): 563.3 J/(mol K)
Rotational constants (GHz): 0.643, 0.433, 0.333

## C[Si](C)(C)[C@@H](c1ccccc1)c1ccc(Cl)cc1, C16H19ClSi

37
C[Si](C)(C)[C@@H](c1ccccc1)c1ccc(Cl)cc1 C16H19ClSi
C 1.93 -1.22 -1.39
Si 0.28 -0.42 -1.78
C -0.90 -1.66 -2.52
C 0.58 0.97 -2.98
C -0.54 0.33 -0.23
C -1.20 -0.68 0.68
C -0.55 -1.83 1.13
C -1.19 -2.74 1.96
C -2.50 -2.52 2.36
C -3.16 -1.38 1.92
C -2.52 -0.47 1.09
C 0.40 1.30 0.47
C 1.28 0.90 1.47
C 2.17 1.80 2.06
C 2.17 3.12 1.64
Cl 3.27 4.25 2.36
C 1.30 3.55 0.65
C 0.42 2.64 0.07
H 2.55 -0.57 -0.78
H 1.82 -2.18 -0.88
H 2.46 -1.41 -2.32
H -1.85 -1.19 -2.76
H -0.49 -2.09 -3.43
H -1.11 -2.47 -1.82
H -0.34 1.48 -3.25
H 1.27 1.72 -2.57
H 1.03 0.59 -3.90
H -1.34 0.94 -0.65
H 0.47 -2.03 0.82
H -0.67 -3.63 2.29
H -3.00 -3.23 3.00
H -4.19 -1.19 2.23
H -3.04 0.42 0.76
H 1.28 -0.13 1.82
H 2.84 1.48 2.84
H 1.30 4.58 0.34
H -0.26 2.98 -0.70

Vibrational wavenumbers, cm⁻¹: 22, 29, 40, 49, 73, 100, 128, 148, 154, 170, 174, 189, 208, 220, 232, 238, 243, 306, 330, 342, 414, 415, 434, 510, 519, 608, 614, 631, 645, 670, 682, 700, 704, 708, 715, 727, 760, 769, 785, 832, 839, 851, 859, 862, 865, 874, 893, 938, 962, 980, 989, 1005, 1019, 1033, 1052, 1096, 1121, 1123, 1152, 1173, 1200, 1201, 1205, 1222, 1271, 1287, 1288, 1295, 1308, 1326, 1347, 1371, 1437, 1457, 1461, 1461, 1469, 1472, 1478, 1485, 1527, 1531, 1615, 1628, 1640, 1650, 3007, 3025, 3026, 3027, 3104, 3106, 3108, 3113, 3115, 3119, 3168, 3173, 3179, 3189, 3194, 3198, 3207, 3208, 3211
Zero-point energy: 790 kJ/mol
Entropy at 298.15 K (vibrations below 60 cm^-1 counted as 60): 594.9 J/(mol K)
Rotational constants (GHz): 0.485, 0.216, 0.174